Computed torsional energies (gas phase, the rest relaxed at each angle, atoms numbered as in the SMILES, hydrogens last, from a machine-learned potential, ±0.4 kJ/mol)

**O=C=C[C@@H]1CO1**

C2-C3-C4-C5 angle (degrees)	energy (kJ/mol)
0	2.0
15	4.4
30	6.0
45	5.4
60	3.8
75	3.4
90	4.6
105	6.6
120	8.1
135	8.0
150	5.8
165	2.8
180	0.7
195	0.0
210	1.1
225	3.7
240	7.2
255	10.4
270	11.0
285	8.6
300	5.0
315	1.9
330	0.2
345	0.3

**SC1=CCC[C@@H]1Cl**

H8-S1-C2-C3 angle (degrees)	energy (kJ/mol)
0	7.1
15	9.2
30	12.6
45	15.8
60	17.3
75	16.3
90	13.2
105	9.1
120	4.8
135	1.5
150	0.0
165	0.7
180	3.2
195	5.8
210	7.9
225	9.9
240	12.1
255	14.1
270	15.3
285	15.2
300	13.6
315	11.0
330	8.4
345	6.9

**N#CCc1cc(=O)c2ccccc2o1**

C2-C3-C4-C5 angle (degrees)	energy (kJ/mol)
0	0.0
15	1.0
30	3.5
45	6.7
60	8.5
75	7.7
90	5.1
105	2.9
120	2.0
135	2.8
150	5.2
165	8.2
180	9.7
195	8.2
210	5.2
225	2.8
240	2.0
255	2.9
270	5.1
285	7.7
300	8.5
315	6.7
330	3.5
345	1.0